Proton affinities (calculated, isolated molecules, 298.15 K, machine-learned potential, ±2 kJ/mol):

**c1cc(OCC2CC2)cc(C2CC2)c1**

ion formed,atom,proton affinity (kJ/mol)
c1cc([OH+]CC2CC2)cc(C2CC2)c1,O,825.1

**c1ccc(Cc2cccc(OCC3CC3)c2)cc1**

ion formed,atom,proton affinity (kJ/mol)
c1ccc(Cc2cccc([OH+]CC3CC3)c2)cc1,O,835.7

**C#CCc1cccc(OP(=O)(O)O)c1**

ion formed,atom,proton affinity (kJ/mol)
C#CCc1cccc(OP(O)(O)=[OH+])c1,O,861.9
C#CCc1cccc([OH+]P(=O)(O)O)c1,O,744.2
C#CCc1cccc(OP(=O)(O)[OH2+])c1,O,725.9